Relaxed molecules, computed positions (Å). Atoms in the order of the SMILES, hydrogens last

{"atoms": ["C", "C", "C", "N", "C", "O", "N", "C", "F", "F", "H", "H", "H", "H", "H", "H", "H", "H"],
 "positions": [[0.048, -1.762, -0.659], [-0.279, -1.268, 0.54], [-1.247, -1.946, 1.46], [0.253, -0.091, 1.091], [0.671, 1.082, 0.506], [1.165, 1.971, 1.169], [0.48, 1.178, -0.853], [0.707, 2.405, -1.497], [1.244, 2.178, -2.72], [-0.46, 3.062, -1.73], [0.809, -1.324, -1.286], [-0.441, -2.658, -1.007], [-1.586, -2.886, 1.036], [-0.771, -2.157, 2.419], [-2.108, -1.307, 1.653], [0.279, -0.025, 2.095], [-0.124, 0.515, -1.314], [1.36, 3.032, -0.902]]}

SMILES: C=C(C)NC(=O)NC(F)F

---

{"atoms": ["C", "C", "F", "N", "N", "N", "H", "H", "H", "H"],
 "positions": [[-0.044, -0.444, -1.345], [-0.04, 0.348, -0.07], [-1.253, 1.007, 0.065], [0.135, -0.564, 1.045], [0.253, 0.017, 2.136], [0.362, 0.426, 3.183], [-0.827, -1.196, -1.298], [-0.227, 0.22, -2.185], [0.916, -0.937, -1.476], [0.727, 1.124, -0.057]]}

SMILES: C[C@@H](F)N=[N+]=[N-]

---

{"atoms": ["C", "Si", "C", "C", "C", "N", "C", "C", "C", "C", "C", "C", "N", "H", "H", "H", "H", "H", "H", "H", "H", "H", "H", "H", "H", "H", "H"],
 "positions": [[0.014, 0.345, -2.478], [-0.199, 1.115, -0.785], [-1.99, 1.547, -0.505], [0.882, 2.628, -0.692], [0.338, -0.021, 0.646], [0.628, 0.721, 1.738], [0.998, 0.113, 2.864], [1.112, -1.266, 2.982], [0.808, -2.04, 1.876], [0.412, -1.423, 0.695], [0.052, -2.287, -0.495], [-1.383, -2.249, -0.784], [-2.516, -2.19, -1.008], [-0.686, -0.466, -2.677], [-0.173, 1.12, -3.225], [1.032, -0.016, -2.641], [-2.332, 2.264, -1.253], [-2.123, 1.993, 0.481], [-2.622, 0.661, -0.571], [1.932, 2.368, -0.833], [0.604, 3.341, -1.471], [0.783, 3.111, 0.278], [1.212, 0.758, 3.706], [1.424, -1.714, 3.915], [0.873, -3.12, 1.927], [0.332, -3.322, -0.299], [0.583, -1.968, -1.39]]}

SMILES: C[Si](C)(C)c1ncccc1CC#N

---

{"atoms": ["C", "O", "C", "C", "Si", "C", "O", "H", "H", "H", "H", "H", "H", "H", "H", "H", "H"],
 "positions": [[1.64, -1.314, 0.982], [1.019, -0.592, -0.058], [0.864, 0.779, 0.275], [0.008, 1.412, -0.808], [-1.376, 0.249, -1.296], [-2.035, -0.617, 0.276], [-2.014, -0.056, 1.358], [1.732, -2.345, 0.654], [2.635, -0.915, 1.198], [1.039, -1.274, 1.895], [0.364, 0.861, 1.244], [1.848, 1.252, 0.351], [0.605, 1.632, -1.695], [-0.404, 2.356, -0.452], [-0.969, -0.778, -2.272], [-2.514, 1.002, -1.874], [-2.44, -1.65, 0.224]]}

SMILES: COCC[SiH2]C=O

---

{"atoms": ["C", "C", "N", "C", "C", "O", "C", "F", "F", "F", "H", "H", "H", "H"],
 "positions": [[-0.398, -1.007, -2.836], [-0.623, -0.755, -1.68], [-0.912, -0.45, -0.388], [-0.615, -1.488, 0.63], [0.225, -0.296, 0.502], [0.086, 0.675, 1.496], [0.569, 1.894, 1.167], [0.336, 2.706, 2.176], [1.887, 1.859, 0.945], [0.004, 2.387, 0.072], [-0.22, -1.209, -3.862], [-1.338, -1.522, 1.43], [-0.215, -2.428, 0.277], [1.215, -0.363, 0.071]]}

SMILES: C#CN1C[C@@H]1OC(F)(F)F

---

{"atoms": ["C", "C", "C", "C", "C", "C", "C", "C", "F", "C", "C", "H", "H", "H", "H", "H", "H", "H", "H", "H"],
 "positions": [[-3.276, 1.132, -0.408], [-1.921, 0.497, -0.276], [-0.778, 1.282, -0.094], [0.47, 0.706, 0.064], [0.617, -0.684, 0.042], [1.924, -1.332, 0.208], [3.063, -0.71, 0.415], [4.197, -0.09, 0.572], [4.681, 0.219, 1.795], [-0.518, -1.471, -0.148], [-1.769, -0.886, -0.304], [-3.955, 0.493, -0.97], [-3.717, 1.305, 0.574], [-3.211, 2.093, -0.915], [-0.874, 2.361, -0.077], [1.343, 1.33, 0.207], [1.931, -2.417, 0.16], [4.849, 0.233, -0.225], [-0.419, -2.549, -0.172], [-2.638, -1.515, -0.449]]}

SMILES: Cc1ccc(C=C=CF)cc1